## Reaction enthalpies from bond strengths (calculated, isolated molecules, 298.15 K, bond dissociation enthalpies in kJ/mol, from a machine-learned potential, ±2 kJ/mol)

CCOc1c[nH]nn1 + N → NCCOc1c[nH]nn1 + [H][H]; broken C-H in CCOc1c[nH]nn1 431.4, N-H in N 448.6; formed C-N in NCCOc1c[nH]nn1 365.3, H-H in [H][H] 435.4; ΔH 880.0 - 800.7 = 79.3 kJ/mol